## Tautomeric equilibria (computed, gas phase, 298.15 K, from a machine-learned potential, ±0.4 kcal/mol)

tautomer A: tautomer B, ΔH (A to B) (kcal/mol), ΔG (A to B) (kcal/mol), B at equilibrium (%)
- N=C(F)C(O)NCS: NC(F)C(=O)NCS, -19.9, -19.7, >99
- NC(F)C(O)=NCS: NC(F)C(=O)NCS, -15.6, -15.6, >99
- NC(F)=C(O)NCS: NC(F)C(=O)NCS, -26.0, -25.8, >99